## Calculated conformers (isolated molecules, atoms numbered as in the SMILES, hydrogens last, ±0.4 kJ/mol)

### C[S@@](=O)CC(=N)OCC1CC1

| conformer | shape | ΔE (kJ/mol) |
| --- | --- | --- |
| 1 | C1-S2-C4-C5 -51°; S2-C4-C5-N6 -59°; C4-C5-O7-C8 -178°; C5-O7-C8-C9 178°; O7-C8-C9-C10 -81° | 0.0 |
| 2 | C1-S2-C4-C5 -52°; S2-C4-C5-N6 -57°; C4-C5-O7-C8 -179°; C5-O7-C8-C9 -180°; O7-C8-C9-C10 82° | 0.3 |
| 3 | C1-S2-C4-C5 -177°; S2-C4-C5-N6 44°; C4-C5-O7-C8 -177°; C5-O7-C8-C9 178°; O7-C8-C9-C10 82°; hydrogen bond N6-H···O3 2.23 Å | 4.5 |
| 4 | C1-S2-C4-C5 -177°; S2-C4-C5-N6 46°; C4-C5-O7-C8 -178°; C5-O7-C8-C9 -79°; O7-C8-C9-C10 -145°; hydrogen bond N6-H···O3 2.23 Å | 4.6 |
| 5 | C1-S2-C4-C5 64°; S2-C4-C5-N6 73°; C4-C5-O7-C8 178°; C5-O7-C8-C9 -174°; O7-C8-C9-C10 152° | 4.6 |

### C[S@@](=O)CC(=N)OC[C@@H]1CO1

| conformer | shape | ΔE (kJ/mol) |
| --- | --- | --- |
| 1 | C1-S2-C4-C5 -52°; S2-C4-C5-N6 -64°; C4-C5-O7-C8 -175°; C5-O7-C8-C9 75°; O7-C8-C9-C10 135° | 0.0 |
| 2 | C1-S2-C4-C5 -177°; S2-C4-C5-N6 47°; C4-C5-O7-C8 -179°; C5-O7-C8-C9 79°; O7-C8-C9-C10 145°; hydrogen bond N6-H···O3 2.22 Å | 7.1 |
| 3 | C1-S2-C4-C5 -177°; S2-C4-C5-N6 44°; C4-C5-O7-C8 -178°; C5-O7-C8-C9 84°; O7-C8-C9-C10 -106°; hydrogen bond N6-H···O3 2.20 Å | 9.2 |
| 4 | C1-S2-C4-C5 62°; S2-C4-C5-N6 70°; C4-C5-O7-C8 177°; C5-O7-C8-C9 -176°; O7-C8-C9-C10 -96° | 11.8 |
| 5 | C1-S2-C4-C5 58°; S2-C4-C5-N6 -121°; C4-C5-O7-C8 -177°; C5-O7-C8-C9 -79°; O7-C8-C9-C10 -85° | 12.3 |

### C[S@@](=O)CC(=N)OC[C@H]1CO1

| conformer | shape | ΔE (kJ/mol) |
| --- | --- | --- |
| 1 | C1-S2-C4-C5 -55°; S2-C4-C5-N6 -47°; C4-C5-O7-C8 179°; C5-O7-C8-C9 -78°; O7-C8-C9-C10 -145°; hydrogen bond N6-H···O3 2.18 Å | 0.0 |
| 2 | C1-S2-C4-C5 -53°; S2-C4-C5-N6 -59°; C4-C5-O7-C8 -180°; C5-O7-C8-C9 77°; O7-C8-C9-C10 79° | 1.1 |
| 3 | C1-S2-C4-C5 67°; S2-C4-C5-N6 76°; C4-C5-O7-C8 174°; C5-O7-C8-C9 -75°; O7-C8-C9-C10 -137° | 1.1 |
| 4 | C1-S2-C4-C5 -54°; S2-C4-C5-N6 -50°; C4-C5-O7-C8 -179°; C5-O7-C8-C9 -179°; O7-C8-C9-C10 98°; hydrogen bond N6-H···O3 2.23 Å | 2.7 |
| 5 | C1-S2-C4-C5 -177°; S2-C4-C5-N6 47°; C4-C5-O7-C8 -177°; C5-O7-C8-C9 -179°; O7-C8-C9-C10 -149°; hydrogen bond N6-H···O3 2.24 Å | 3.6 |